Enthalpies of isomers (calculated, isolated molecules, 298.15 K)

C5H12FO2P (±0.19 kcal/mol)

isomer: ΔH relative to the lowest isomer listed (kcal/mol)
CP(C)[C@H](O)[C@H](O)CF: 0.6
CP(C)[C@H](O)[C@@H](O)CF: 0.0

C5H6N2O (±0.4 kcal/mol)

O/N=C\c1cc[nH]c1: 50.3
ONc1ccncc1: 49.8
OCc1ccnnc1: 43.4
Cc1cc(C=O)n[nH]1: 23.7
N#CCC(O)CC#N: 22.4
CC(=O)c1cn[nH]c1: 21.1
O=CCc1cnc[nH]1: 17.9
NC(=O)c1cc[nH]c1: 0.0

C5H14N2O2Si (±0.5 kcal/mol)

C[Si](C)(C)[C@H](N)C[N+](=O)[O-]: 8.9
C[Si](C)(C)C[C@H](N)[N+](=O)[O-]: 0.0

C16H16N2 (±0.8 kcal/mol)

C#Cc1cc(C(C)C)nc(Cc2ccccc2)n1: 43.5
Nc1ccc([C@H]2C[C@H]2/C=C/c2ccncc2)cc1: 38.3
Nc1ccc(/C=C/C=C/c2ccc(N)cc2)cc1: 18.9
CC(C)(C)c1ncccc1-c1ccc(C#N)cc1: 14.0
CN(C)c1cccc2cc(-c3ccccc3)[nH]c12: 11.2
Cc1ccc([C@H](C#N)Cc2ccc(N)cc2)cc1: 6.8
NCc1cc2cccc(Cc3ccccc3)c2[nH]1: 1.6
C[C@H](Cc1ccccc1)n1cnc2ccccc21: 0.0